# Vibrations (computed, gas phase, harmonic)

## CC(=O)N[C@]1(C(=O)Oc2cc(Br)ncn2)CC[C@H]2C[C@H]21, C13H14BrN3O3

Harmonic vibrations (cm^-1): 18, 27, 35, 47, 68, 73, 103, 113, 131, 152, 172, 233, 240, 254, 287, 296, 319, 327, 375, 385, 419, 442, 458, 479, 523, 597, 627, 628, 644, 659, 724, 739, 759, 783, 815, 831, 843, 859, 899, 910, 921, 961, 973, 987, 991, 1001, 1010, 1029, 1049, 1061, 1066, 1069, 1093, 1113, 1114, 1141, 1191, 1209, 1220, 1228, 1241, 1260, 1266, 1304, 1327, 1338, 1346, 1358, 1371, 1399, 1407, 1480, 1481, 1490, 1494, 1501, 1521, 1539, 1596, 1604, 1731, 1831, 3050, 3059, 3093, 3102, 3146, 3146, 3148, 3152, 3182, 3192, 3203, 3235, 3241, 3652
Zero-point energy: 689 kJ/mol
Entropy at 298.15 K (vibrations below 60 cm^-1 counted as 60): 591.9 J/(mol K)
Rotational constants (GHz): 0.546, 0.138, 0.128

## CC(=O)N[C@]1(C(=O)Oc2nn[nH]c2O)CC[C@@H]1C, C10H14N4O4

Harmonic vibrations (cm^-1): 33, 47, 56, 71, 90, 98, 116, 151, 155, 188, 216, 236, 240, 285, 292, 324, 346, 380, 389, 406, 453, 518, 529, 544, 548, 636, 649, 659, 682, 691, 711, 718, 748, 782, 811, 871, 906, 917, 951, 964, 992, 999, 1024, 1047, 1054, 1064, 1064, 1118, 1158, 1188, 1197, 1225, 1245, 1252, 1261, 1270, 1276, 1307, 1318, 1341, 1366, 1391, 1409, 1419, 1430, 1478, 1484, 1493, 1498, 1505, 1506, 1554, 1579, 1690, 1711, 1832, 3036, 3058, 3061, 3071, 3090, 3109, 3128, 3130, 3141, 3141, 3155, 3513, 3642, 3672
Zero-point energy: 665 kJ/mol
Entropy at 298.15 K (vibrations below 60 cm^-1 counted as 60): 555.7 J/(mol K)
Rotational constants (GHz): 0.760, 0.309, 0.265

## CC(=O)NC1([C@H](C(=O)O)C(=O)c2cn[nH]n2)CCCCC1, C13H18N4O4

Harmonic vibrations (cm^-1): 21, 39, 41, 49, 65, 83, 94, 97, 105, 147, 152, 166, 202, 215, 239, 277, 290, 319, 326, 355, 381, 426, 460, 462, 465, 478, 526, 553, 580, 586, 626, 640, 669, 680, 725, 731, 752, 801, 817, 849, 866, 870, 900, 923, 929, 954, 980, 986, 996, 1008, 1024, 1033, 1058, 1060, 1072, 1088, 1121, 1137, 1147, 1172, 1176, 1195, 1227, 1243, 1245, 1287, 1300, 1305, 1308, 1329, 1340, 1358, 1376, 1376, 1390, 1393, 1403, 1408, 1411, 1414, 1480, 1493, 1497, 1498, 1499, 1506, 1512, 1520, 1551, 1579, 1732, 1739, 1817, 3026, 3030, 3032, 3037, 3045, 3057, 3075, 3077, 3084, 3103, 3108, 3138, 3152, 3154, 3291, 3610, 3666, 3756
Zero-point energy: 838 kJ/mol
Entropy at 298.15 K (vibrations below 60 cm^-1 counted as 60): 611.4 J/(mol K)
Rotational constants (GHz): 0.425, 0.240, 0.222

## CC(=O)N[C@]1(C(C)(C)[C@H](N)C(F)(F)F)CCC[C@H](C(N)=O)[C@@H]1C, C15H26F3N3O2

Harmonic vibrations (cm^-1): 38, 42, 46, 53, 64, 77, 94, 102, 112, 151, 161, 183, 196, 200, 217, 229, 242, 259, 278, 296, 302, 315, 323, 330, 334, 349, 360, 382, 385, 403, 414, 426, 453, 480, 496, 506, 525, 541, 546, 580, 591, 601, 616, 626, 674, 680, 722, 731, 749, 788, 828, 851, 871, 877, 914, 930, 958, 966, 968, 977, 982, 1001, 1014, 1035, 1042, 1048, 1056, 1090, 1099, 1106, 1128, 1135, 1159, 1164, 1172, 1183, 1194, 1212, 1220, 1243, 1258, 1275, 1291, 1304, 1315, 1321, 1334, 1339, 1377, 1385, 1394, 1398, 1400, 1404, 1410, 1417, 1422, 1439, 1449, 1477, 1483, 1493, 1496, 1504, 1506, 1508, 1514, 1526, 1531, 1535, 1560, 1625, 1664, 1742, 1747, 3027, 3046, 3048, 3055, 3058, 3058, 3068, 3074, 3076, 3080, 3111, 3113, 3120, 3123, 3126, 3131, 3139, 3143, 3146, 3152, 3160, 3503, 3578, 3587, 3612, 3754
Zero-point energy: 1098 kJ/mol
Entropy at 298.15 K (vibrations below 60 cm^-1 counted as 60): 676.0 J/(mol K)
Rotational constants (GHz): 0.275, 0.253, 0.173

## CC(=O)N[C@]1(C(C)(C)[C@H](N)C(F)(F)F)CCC[C@@H](C(N)=O)[C@H]1C, C15H26F3N3O2

Harmonic vibrations (cm^-1): 37, 42, 51, 60, 69, 77, 92, 97, 120, 152, 165, 179, 199, 215, 241, 243, 261, 267, 283, 296, 299, 312, 320, 328, 348, 351, 358, 369, 384, 391, 405, 421, 441, 466, 501, 514, 525, 541, 548, 571, 586, 601, 631, 643, 651, 678, 724, 741, 770, 791, 824, 846, 876, 888, 906, 934, 958, 960, 964, 977, 997, 1011, 1015, 1037, 1045, 1048, 1058, 1077, 1092, 1098, 1120, 1136, 1148, 1164, 1177, 1189, 1202, 1206, 1223, 1235, 1257, 1272, 1279, 1295, 1308, 1320, 1338, 1344, 1359, 1381, 1385, 1389, 1392, 1403, 1416, 1421, 1434, 1437, 1442, 1478, 1480, 1496, 1497, 1501, 1505, 1509, 1514, 1523, 1529, 1537, 1565, 1626, 1666, 1748, 1765, 3023, 3041, 3049, 3052, 3058, 3061, 3063, 3070, 3076, 3094, 3110, 3112, 3126, 3128, 3134, 3138, 3141, 3144, 3148, 3152, 3166, 3505, 3563, 3587, 3594, 3728
Zero-point energy: 1098 kJ/mol
Entropy at 298.15 K (vibrations below 60 cm^-1 counted as 60): 673.6 J/(mol K)
Rotational constants (GHz): 0.339, 0.200, 0.164